A relaxed molecule, computed positions (Å). Atoms in the order of the SMILES, hydrogens last

**C=C/C=C/OCC(=C)C#N**

atom x y z
C1 -3.644 -1.036 1.362
C2 -2.945 -0.019 0.847
C3 -1.543 -0.102 0.478
C4 -0.899 0.959 -0.029
O5 0.397 1.033 -0.418
C6 1.147 -0.149 -0.280
C7 2.546 0.106 -0.764
C8 2.985 1.270 -1.249
C9 3.421 -1.029 -0.671
N10 4.091 -1.969 -0.578
H11 -3.184 -2.001 1.535
H12 -4.686 -0.927 1.619
H13 -3.436 0.935 0.685
H14 -1.043 -1.048 0.629
H15 -1.395 1.908 -0.178
H16 0.696 -0.957 -0.865
H17 1.171 -0.467 0.767
H18 2.317 2.114 -1.312
H19 4.006 1.378 -1.580

Double bonds: C1=C2, C3=C4, C7=C8
Triple bond: C9#N10

Angles: C1–C2–C3 124°, C2–C3–C4 121°, C3–C4–O5 128°, C4–O5–C6 116°, O5–C6–C7 109°, C6–C7–C8 125°, C6–C7–C9 114°, C8–C7–C9 121°, C7–C9–N10 178°

C3=C4 E: C2 and O5 on opposite sides